**Conformers (computed, gas phase, atoms numbered as in the SMILES, hydrogens last, ±0.4 kJ/mol)**

C#CC[C@H](O)CC(=O)C[SiH3]:

conformer,shape,relative energy (kJ/mol)
1,C2-C3-C4-O5 -177°; C3-C4-O5-H15 177°; C3-C4-C6-C7 -179°; C4-C6-C7-O8 -11°; C6-C7-C9-Si10 -92°; hydrogen bond O5-H···O8 2.06 Å,0.0
2,C2-C3-C4-O5 -178°; C3-C4-O5-H15 174°; C3-C4-C6-C7 178°; C4-C6-C7-O8 -2°; C6-C7-C9-Si10 90°; hydrogen bond O5-H···O8 2.09 Å,0.9
3,C2-C3-C4-O5 -177°; C3-C4-O5-H15 -71°; C3-C4-C6-C7 64°; C4-C6-C7-O8 19°; C6-C7-C9-Si10 -82°; hydrogen bond O5-H···O8 2.03 Å,4.7
4,C2-C3-C4-O5 68°; C3-C4-O5-H15 176°; C3-C4-C6-C7 -178°; C4-C6-C7-O8 -9°; C6-C7-C9-Si10 -90°; hydrogen bond O5-H···O8 2.07 Å,5.6

O=C(Nc1ccccc1)[C@]12COCN[C@H]1CCN2:

conformer,shape,relative energy (kJ/mol)
1,O1-C2-N3-C4 1°; C2-N3-C4-C5 174°; O1-C2-C10-C11 71°; C2 on C10 equatorial; N18 on C10 axial; C16 on C15 equatorial; hydrogen bond N3-H···N18 2.03 Å,0.0
2,O1-C2-N3-C4 -1°; C2-N3-C4-C5 1°; O1-C2-C10-C11 -142°; C2 on C10 axial; N18 on C10 equatorial; C16 on C15 axial; hydrogen bond N3-H···O12 1.95 Å; hydrogen bond N18-H···O1 2.14 Å,0.5
3,O1-C2-N3-C4 0°; C2-N3-C4-C5 -5°; O1-C2-C10-C11 48°; hydrogen bond N3-H···N18 2.05 Å,12.5
4,O1-C2-N3-C4 1°; C2-N3-C4-C5 -3°; O1-C2-C10-C11 63°; hydrogen bond N3-H···N18 2.03 Å,14.9
5,O1-C2-N3-C4 0°; C2-N3-C4-C5 -3°; O1-C2-C10-C11 99°; C2 on C10 axial; N18 on C10 equatorial; C16 on C15 axial,16.5

C[C@H](C1CC1)[C@]1(S)CC[C@](F)(C(F)(F)F)c2ncccc21:

conformer,shape,relative energy (kJ/mol)
1,C1-C2-C3-C4 73°; C1-C2-C6-S7 -169°; C2-C6-S7-H31 -59°; C9-C10-C12-F13 -72°,0.0
2,C1-C2-C3-C4 75°; C1-C2-C6-S7 67°; C2-C6-S7-H31 -175°; C9-C10-C12-F13 43°,0.5
3,C1-C2-C3-C4 77°; C1-C2-C6-S7 64°; C2-C6-S7-H31 53°; C9-C10-C12-F13 164°,5.1
4,C1-C2-C3-C4 72°; C1-C2-C6-S7 177°; C2-C6-S7-H31 167°; C9-C10-C12-F13 44°,6.1
5,C1-C2-C3-C4 -25°; C1-C2-C6-S7 -170°; C2-C6-S7-H31 76°; C9-C10-C12-F13 -71°,8.0

C[C@H](C1CC1)[C@@]1(S)CC[C@](F)(C(F)(F)F)c2ncccc21:

conformer,shape,relative energy (kJ/mol)
1,C1-C2-C3-C4 70°; C1-C2-C6-S7 -69°; C2-C6-S7-H31 67°; C9-C10-C12-F13 -72°,0.0
2,C1-C2-C3-C4 69°; C1-C2-C6-S7 -64°; C2-C6-S7-H31 -78°; C9-C10-C12-F13 -73°,2.2
3,C1-C2-C3-C4 84°; C1-C2-C6-S7 -49°; C2-C6-S7-H31 -168°; C9-C10-C12-F13 47°,4.7
4,C1-C2-C3-C4 74°; C1-C2-C6-S7 62°; C2-C6-S7-H31 74°; C9-C10-C12-F13 49°,9.2
5,C1-C2-C3-C4 74°; C1-C2-C6-S7 160°; C2-C6-S7-H31 53°; C9-C10-C12-F13 -72°,12.2